Conformers of NC[C@H](CC(N)=O)Cc1ccccc1, calculated (isolated molecules, atoms numbered as in the SMILES, hydrogens last, machine-learned potential, ±0.4 kJ/mol)

{"conformer": "1", "shape": "H15-N1-C2-C3 -58°; N1-C2-C3-C4 -49°; C2-C3-C4-C5 -57°; C3-C4-C5-N6 91°; C4-C5-N6-H22 -171°; hydrogen bond N6-H···N1 2.22 Å", "energy_above_the_lowest_kj_per_mol": 0.0}
{"conformer": "2", "shape": "H15-N1-C2-C3 160°; N1-C2-C3-C4 53°; C2-C3-C4-C5 53°; C3-C4-C5-N6 92°; C4-C5-N6-H22 180°", "energy_above_the_lowest_kj_per_mol": 8.3}
{"conformer": "3", "shape": "H15-N1-C2-C3 76°; N1-C2-C3-C4 70°; C2-C3-C4-C5 -94°; C3-C4-C5-N6 70°; C4-C5-N6-H22 -173°; hydrogen bond N6-H···N1 2.01 Å", "energy_above_the_lowest_kj_per_mol": 11.7}
{"conformer": "4", "shape": "H15-N1-C2-C3 164°; N1-C2-C3-C4 76°; C2-C3-C4-C5 -65°; C3-C4-C5-N6 -96°; C4-C5-N6-H22 8°; hydrogen bond N1-H···O7 2.11 Å", "energy_above_the_lowest_kj_per_mol": 12.4}
{"conformer": "5", "shape": "H15-N1-C2-C3 -179°; N1-C2-C3-C4 -51°; C2-C3-C4-C5 79°; C3-C4-C5-N6 -148°; C4-C5-N6-H22 173°", "energy_above_the_lowest_kj_per_mol": 12.7}